## Bond lengths and angles of Cc1cnccc1N[C@H](CCn1cccc1)[C@@H]1CCCC[C@@H]1S (computed, isolated molecules, atoms numbered as in the SMILES, hydrogens last)

bond: length (Å)
C1-C2: 1.497
C2:C3: 1.385
C3:N4: 1.340
N4:C5: 1.332
C5:C6: 1.389
C6:C7: 1.399
C7-N8: 1.373
N8-C9: 1.453
C9-C10: 1.526
C10-C11: 1.526
C11-N12: 1.450
N12:C13: 1.368
C13:C14: 1.375
C14:C15: 1.419
C15:C16: 1.376
C9-C17: 1.538
C17-C18: 1.525
C18-C19: 1.536
C19-C20: 1.536
C20-C21: 1.523
C21-C22: 1.538
C22-S23: 1.826
C7:C2: 1.410
C16:N12: 1.370
C22-C17: 1.548

angle: value (degrees)
C1-C2-C3: 121.4
C1-C2-C7: 120.9
C3-C2-C7: 117.8
C2-C3-N4: 125.7
C3-N4-C5: 115.5
N4-C5-C6: 124.6
C5-C6-C7: 119.2
C6-C7-N8: 123.6
C6-C7-C2: 117.3
N8-C7-C2: 119.1
C7-N8-C9: 124.4
N8-C9-C10: 110.1
N8-C9-C17: 110.7
C10-C9-C17: 111.3